Conformers, computed (gas phase, atoms numbered as in the SMILES, hydrogens last, from a machine-learned potential, ±0.1 kcal/mol)

SCCc1nnsc1Cl:

conformer: shape | ΔE (kcal/mol)
1: H10-S1-C2-C3 -70°; S1-C2-C3-C4 65°; C2-C3-C4-N5 67° | 0.00
2: H10-S1-C2-C3 65°; S1-C2-C3-C4 61°; C2-C3-C4-N5 71° | 0.10
3: H10-S1-C2-C3 -67°; S1-C2-C3-C4 -180°; C2-C3-C4-N5 -85° | 0.57
4: H10-S1-C2-C3 -65°; S1-C2-C3-C4 -179°; C2-C3-C4-N5 86° | 0.67
5: H10-S1-C2-C3 -52°; S1-C2-C3-C4 72°; C2-C3-C4-N5 -95° | 1.07

SCOc1nnoc1CCc1ccncc1:

1: H17-S1-C2-O3 80°; S1-C2-O3-C4 -76°; C2-O3-C4-N5 -60°; O7-C8-C9-C10 50°; C8-C9-C10-C11 61° | 0.00
2: H17-S1-C2-O3 79°; S1-C2-O3-C4 -173°; C2-O3-C4-N5 -19°; O7-C8-C9-C10 87°; C8-C9-C10-C11 61° | 1.13
3: H17-S1-C2-O3 -83°; S1-C2-O3-C4 72°; C2-O3-C4-N5 13°; O7-C8-C9-C10 -121°; C8-C9-C10-C11 60° | 1.26
4: H17-S1-C2-O3 -85°; S1-C2-O3-C4 68°; C2-O3-C4-N5 23°; O7-C8-C9-C10 -67°; C8-C9-C10-C11 179° | 2.04

SCSc1nnsn1:

1: H9-S1-C2-S3 -75°; S1-C2-S3-C4 75°; C2-S3-C4-N5 -179° | 0.00
2: H9-S1-C2-S3 70°; S1-C2-S3-C4 71°; C2-S3-C4-N5 -171° | 0.57
3: H9-S1-C2-S3 69°; S1-C2-S3-C4 -178°; C2-S3-C4-N5 178° | 0.91
4: H9-S1-C2-S3 -67°; S1-C2-S3-C4 -68°; C2-S3-C4-N5 -16° | 0.95
5: H9-S1-C2-S3 156°; S1-C2-S3-C4 -76°; C2-S3-C4-N5 -17° | 2.44